## Electron affinities of radicals, computed (gas phase, 298.15 K, machine-learned potential, ±2 kJ/mol)

radical: anion; electron affinity (kJ/mol)
- N#CCC=CC(=O)CC[NH]: N#CCC=CC(=O)CC[NH-]; 141
- [CH2]C(=O)NCCCCCC=O: [CH2-]C(=O)NCCCCCC=O; 179
- N#CCC=CC(=O)[CH]CN: N#CCC=CC(=O)[CH-]CN; 236
- CC(=O)NCCCC[CH]C=O: CC(=O)NCCCC[CH-]C=O; 251
- [O]C(=CB(O)O)CC1CCC1: [O-]C(=CB(O)O)CC1CCC1; 254
- N#C[CH]C=CC(=O)CCN: N#C[CH-]C=CC(=O)CCN; 260
- CC(=O)[N]CCCCCC=O: CC(=O)[N-]CCCCCC=O; 287
- [O]B(O)C=C(O)CC1CCC1: [O-]B(O)C=C(O)CC1CCC1; 322